## Enthalpies of isomers, computed (isolated molecules, 298.15 K)

### C7H14OSi (±0.008 eV)

{"isomer": "OCC/C=C\\[C@H]1C[C@@H]1[SiH3]", "enthalpy_above_the_lowest_of_these_ev": 0.000}
{"isomer": "OCC/C=C/[C@H]1C[C@H]1[SiH3]", "enthalpy_above_the_lowest_of_these_ev": 0.032}
{"isomer": "OCC/C=C/[C@H]1C[C@@H]1[SiH3]", "enthalpy_above_the_lowest_of_these_ev": 0.032}
{"isomer": "OCC/C=C\\[C@H]1C[C@H]1[SiH3]", "enthalpy_above_the_lowest_of_these_ev": 0.038}

### C12H12O4 (±0.011 eV)

{"isomer": "COC(=O)[C@H](C=O)/C=C\\Oc1ccccc1", "enthalpy_above_the_lowest_of_these_ev": 0.000}
{"isomer": "COC(=O)[C@H](C=O)/C=C/Oc1ccccc1", "enthalpy_above_the_lowest_of_these_ev": 0.086}

### C18H18N2O3 (±0.04 eV)

{"isomer": "CC(C)(C)c1ccc(O)c2oc(CC(=O)c3cccnc3)nc12", "enthalpy_above_the_lowest_of_these_ev": 0.770}
{"isomer": "C#C[C@H]1CC[C@H](OCN(C(=O)c2ccccc2)c2cnco2)C1", "enthalpy_above_the_lowest_of_these_ev": 3.237}
{"isomer": "CC(=O)Nc1cccc2c1NCC[C@H]2C(=O)Oc1ccccc1", "enthalpy_above_the_lowest_of_these_ev": 0.000}

### C7H14O2 (±0.018 eV)

{"isomer": "C=CC[C@](O)(CC)OC", "enthalpy_above_the_lowest_of_these_ev": 1.377}
{"isomer": "CCC(C)(C)OC(C)=O", "enthalpy_above_the_lowest_of_these_ev": 0.000}
{"isomer": "CCOCO[C@H]1C[C@@H]1C", "enthalpy_above_the_lowest_of_these_ev": 2.228}
{"isomer": "CCC[C@H](C=O)CCO", "enthalpy_above_the_lowest_of_these_ev": 1.023}

### C5H8BrNOS (±0.008 eV)

{"isomer": "Br[C@]12CCO[C@H]1NCS2", "enthalpy_above_the_lowest_of_these_ev": 0.000}
{"isomer": "Br[C@]12CCO[C@@H]1NCS2", "enthalpy_above_the_lowest_of_these_ev": 0.454}

### C10H9ClF3NO4 (±0.013 eV)

{"isomer": "ON[C@]1(OCC(F)(F)F)O[C@@]1(Cl)Oc1ccccc1", "enthalpy_above_the_lowest_of_these_ev": 0.000}
{"isomer": "ON[C@]1(OCC(F)(F)F)O[C@]1(Cl)Oc1ccccc1", "enthalpy_above_the_lowest_of_these_ev": 0.010}

### C7H10BrN5O3S (±0.012 eV)

{"isomer": "C[C@]1(Br)COCN(C(=O)Oc2nnns2)[C@H]1N", "enthalpy_above_the_lowest_of_these_ev": 0.000}
{"isomer": "C[C@]1(Br)COCN(C(=O)Oc2nnns2)[C@@H]1N", "enthalpy_above_the_lowest_of_these_ev": 0.073}

### C14H15NO (±0.011 eV)

{"isomer": "C=C(CC)CO/C=C\\c1ccc(C#N)cc1", "enthalpy_above_the_lowest_of_these_ev": 0.000}
{"isomer": "C=C(CC)CO/C=C/c1ccc(C#N)cc1", "enthalpy_above_the_lowest_of_these_ev": 0.036}